Computed enthalpies of homolysis (gas phase, 298.15 K, some bonds left out, machine-learned potential, ±0.02 eV)

**O=NOCC(O)CS**

bond	radicals formed	enthalpy of homolysis (eV)
N-O	[N]=O + [O]CC(O)CS	1.751
C-O	[O]N=O + [CH2]C(O)CS	2.580
C-S	[CH2]C(O)CON=O + sulfanyl radical ([SH])	3.270
C-C	O=NOC[CH]O + [CH2]S	3.506
C-C	[CH2]ON=O + O[CH]CS	3.597
S-H	O=NOCC(O)C[S] + hydrogen atom ([H])	3.763
C-H	O=NOC[C](O)CS + hydrogen atom ([H])	4.035
C-O	O=NOC[CH]CS + hydroxyl radical ([OH])	4.136
C-H	O=NOCC(O)[CH]S + hydrogen atom ([H])	4.146
O-H	[O]C(CS)CON=O + hydrogen atom ([H])	4.673

**CC(C)COC(=O)c1cccc(N)c1**

bond	radicals formed	enthalpy of homolysis (eV)
C-C	isopropyl radical (C[CH]C) + [CH2]OC(=O)c1cccc(N)c1	3.823
C-C	methyl radical ([CH3]) + C[CH]COC(=O)c1cccc(N)c1	3.870
C-O	[CH2]C(C)C + Nc1cccc(C([O])=O)c1	3.898
N-H	CC(C)COC(=O)c1cccc([NH])c1 + hydrogen atom ([H])	3.979
C-H	C[C](C)COC(=O)c1cccc(N)c1 + hydrogen atom ([H])	4.210
C-H	CC(C)[CH]OC(=O)c1cccc(N)c1 + hydrogen atom ([H])	4.249
C-O	CC(C)C[O] + Nc1cccc([C]=O)c1	4.343
C-H	[CH2]C(C)COC(=O)c1cccc(N)c1 + hydrogen atom ([H])	4.420
C-N	CC(C)COC(=O)c1c[c]ccc1 + amino radical ([NH2])	4.532
C-C	CC(C)CO[C]=O + Nc1c[c]ccc1	4.659
C-H	CC(C)COC(=O)c1c[c]cc(N)c1 + hydrogen atom ([H])	4.886
C-H	CC(C)COC(=O)c1cc[c]c(N)c1 + hydrogen atom ([H])	4.910
C-H	CC(C)COC(=O)c1[c]c(N)ccc1 + hydrogen atom ([H])	4.956
C-H	CC(C)COC(=O)c1[c]ccc(N)c1 + hydrogen atom ([H])	4.966

**ONc1ncc[nH]1**

bond	radicals formed	enthalpy of homolysis (eV)
N-O	hydroxyl radical ([OH]) + [NH]c1ncc[nH]1	1.869
O-H	[O]Nc1ncc[nH]1 + hydrogen atom ([H])	3.100
N-H	O[N]c1ncc[nH]1 + hydrogen atom ([H])	3.180
N-H	ONC1=NC=C[N]1 + hydrogen atom ([H])	3.610
C-N	[NH]O + [c]1ncc[nH]1	3.921
C-H	ONc1n[c]c[nH]1 + hydrogen atom ([H])	5.115
C-H	ONc1nc[c][nH]1 + hydrogen atom ([H])	5.232

**C#Cc1nccc(OC)n1**

bond	radicals formed	enthalpy of homolysis (eV)
C-O	C#Cc1nccc([O])n1 + methyl radical ([CH3])	3.539
C-H	C#Cc1nccc(O[CH2])n1 + hydrogen atom ([H])	4.303
C-O	C#Cc1n[c]ccn1 + methoxy radical (C[O])	4.610
C-H	C#Cc1n[c]cc(OC)n1 + hydrogen atom ([H])	4.689
C-H	C#Cc1nc[c]c(OC)n1 + hydrogen atom ([H])	5.037
C-C	[C]#C + COc1ccn[c]n1	5.760
C-H	[C]#Cc1nccc(OC)n1 + hydrogen atom ([H])	5.805

**COCC=CC=CC(F)(F)F**

bond	radicals formed	enthalpy of homolysis (eV)
C-O	methoxy radical (C[O]) + [CH2]C=CC=CC(F)(F)F	2.847
C-H	CO[CH]C=CC=CC(F)(F)F + hydrogen atom ([H])	3.272
C-O	methyl radical ([CH3]) + [O]CC=CC=CC(F)(F)F	3.651
C-H	[CH2]OCC=CC=CC(F)(F)F + hydrogen atom ([H])	4.197
C-C	[CH2]OC + [CH]=CC=CC(F)(F)F	4.291
C-H	COCC=[C]C=CC(F)(F)F + hydrogen atom ([H])	4.471
C-H	COCC=C[C]=CC(F)(F)F + hydrogen atom ([H])	4.488
C-H	COC[C]=CC=CC(F)(F)F + hydrogen atom ([H])	4.803
C-F	COCC=CC=C[C](F)F + fluorine atom ([F])	4.808
C-C	[CH]=CC=CCOC + F[C](F)F	4.814
C-H	COCC=CC=[C]C(F)(F)F + hydrogen atom ([H])	4.965
C-C	[CH]=CCOC + [CH]=CC(F)(F)F	5.175

**COC1(F)CC(P(C)C)Cc2nnsc21**

bond	radicals formed	enthalpy of homolysis (eV)
C-P	COC1(F)C[CH]Cc2nnsc21 + C[P]C	3.100
C-P	COC1(F)CC([P]C)Cc2nnsc21 + methyl radical ([CH3])	3.255
C-O	methoxy radical (C[O]) + CP(C)C1C[C](F)c2snnc2C1	3.488
C-O	methyl radical ([CH3]) + CP(C)C1Cc2nnsc2C([O])(F)C1	3.690
C-H	COC1(F)CC(P(C)C)[CH]c2nnsc21 + hydrogen atom ([H])	3.849
C-H	COC1(F)C[C](P(C)C)Cc2nnsc21 + hydrogen atom ([H])	4.088
C-H	[CH2]P(C)C1Cc2nnsc2C(F)(OC)C1 + hydrogen atom ([H])	4.241
C-H	[CH2]OC1(F)CC(P(C)C)Cc2nnsc21 + hydrogen atom ([H])	4.270
C-H	COC1(F)[CH]C(P(C)C)Cc2nnsc21 + hydrogen atom ([H])	4.417
C-F	CO[C]1CC(P(C)C)Cc2nnsc21 + fluorine atom ([F])	4.495

**CSc1cccc(C(=O)OCc2ccccc2)c1**

bond	radicals formed	enthalpy of homolysis (eV)
C-S	methyl radical ([CH3]) + O=C(OCc1ccccc1)c1cccc([S])c1	2.960
C-O	CSc1cccc(C([O])=O)c1 + benzyl radical ([CH2]c1ccccc1)	3.325
C-H	CSc1cccc(C(=O)O[CH]c2ccccc2)c1 + hydrogen atom ([H])	3.733
C-S	C[S] + O=C(OCc1ccccc1)c1c[c]ccc1	3.765
C-H	[CH2]Sc1cccc(C(=O)OCc2ccccc2)c1 + hydrogen atom ([H])	4.096
C-O	CSc1cccc([C]=O)c1 + [O]Cc1ccccc1	4.356
C-C	[CH2]OC(=O)c1cccc(SC)c1 + phenyl radical ([c]1ccccc1)	4.407
C-C	CSc1c[c]ccc1 + O=[C]OCc1ccccc1	4.664
C-H	CSc1cccc(C(=O)OCc2c[c]ccc2)c1 + hydrogen atom ([H])	4.887
C-H	CSc1cccc(C(=O)OCc2cc[c]cc2)c1 + hydrogen atom ([H])	4.889
C-H	CSc1c[c]cc(C(=O)OCc2ccccc2)c1 + hydrogen atom ([H])	4.893
C-H	CSc1[c]ccc(C(=O)OCc2ccccc2)c1 + hydrogen atom ([H])	4.904
C-H	CSc1cccc(C(=O)OCc2[c]cccc2)c1 + hydrogen atom ([H])	4.914
C-H	CSc1[c]c(C(=O)OCc2ccccc2)ccc1 + hydrogen atom ([H])	4.949
C-H	CSc1cc[c]c(C(=O)OCc2ccccc2)c1 + hydrogen atom ([H])	4.960

**CS(=O)(=O)C(O)C(=O)OCc1ccccc1**

bond	radicals formed	enthalpy of homolysis (eV)
C-S	C[S](=O)=O + O=C([CH]O)OCc1ccccc1	2.333
C-S	methyl radical ([CH3]) + O=C(OCc1ccccc1)C(O)[S](=O)=O	3.075
C-O	CS(=O)(=O)C(O)C([O])=O + benzyl radical ([CH2]c1ccccc1)	3.565
C-C	CS(=O)(=O)[CH]O + O=[C]OCc1ccccc1	3.672
C-H	CS(=O)(=O)C(O)C(=O)O[CH]c1ccccc1 + hydrogen atom ([H])	3.794
C-H	CS(=O)(=O)[C](O)C(=O)OCc1ccccc1 + hydrogen atom ([H])	3.919
C-O	CS(=O)(=O)[CH]C(=O)OCc1ccccc1 + hydroxyl radical ([OH])	4.101
C-O	CS(=O)(=O)C(O)[C]=O + [O]Cc1ccccc1	4.492
C-C	[CH2]OC(=O)C(O)S(C)(=O)=O + phenyl radical ([c]1ccccc1)	4.501
C-H	[CH2]S(=O)(=O)C(O)C(=O)OCc1ccccc1 + hydrogen atom ([H])	4.545
C-H	CS(=O)(=O)C(O)C(=O)OCc1[c]cccc1 + hydrogen atom ([H])	4.889
C-H	CS(=O)(=O)C(O)C(=O)OCc1c[c]ccc1 + hydrogen atom ([H])	4.895
C-H	CS(=O)(=O)C(O)C(=O)OCc1cc[c]cc1 + hydrogen atom ([H])	4.897